Isomers, calculated (isolated molecules, 298.15 K)

C13H23N3O3S2 (±4 kJ/mol):

isomer,enthalpy above the lowest of these (kJ/mol)
C#CN1C[C@@]2(S(N)(=O)=O)[C@@](C)(CCO)C[C@@]2(C)[C@H](N)CS1,386.0
C[C@@](CNC[C@H]1CCCSC1)(CS(C)(=O)=O)c1ncno1,167.1
CS(=O)(=O)C1(C[C@@]23NCS[C@@H]2CNCN3C=O)CCCC1,77.5
NC(=O)[C@@H]1C[C@@H]2C[C@H]3CCNCC[C@@H]3[C@@]2(S(N)(=O)=O)CS1,0.0

C15H22O4 (±3 kJ/mol):

isomer,enthalpy above the lowest of these (kJ/mol)
O=C([C@@H]1CC[C@@H]2O[C@@H]2O1)[C@@H]1CCC[C@@H]2COCC[C@H]21,79.3
CC(C)(C)[C@@H](O)[C@@H]1CO[C@H](OCc2ccccc2)O1,0.0

C11H15NO (±1 kJ/mol):

isomer,enthalpy above the lowest of these (kJ/mol)
CC[N@@]1C[C@H]1c1ccc(OC)cc1,12.6
CC[N@@]1C[C@@H]1c1ccc(OC)cc1,0.0

C8H11NO3 (±2 kJ/mol):

isomer,enthalpy above the lowest of these (kJ/mol)
O=[N+]([O-])[C@@H]1CCC=C[C@H]1[C@H]1CO1,414.4
COC(=O)c1cc(C(C)C)no1,136.8
CC(C)(C)c1cc(C(=O)O)no1,80.8
C=CC(=O)CCC(=O)NC(C)=O,0.0

C14H20N4O3 (±1.3 kJ/mol):

isomer,enthalpy above the lowest of these (kJ/mol)
COC(=O)[C@@H]1CCCN[C@@H]1CCc1ccc(C(N)=O)nn1,1.6
COC(=O)[C@@H]1CCCN[C@H]1CCc1ccc(C(N)=O)nn1,0.0

C9H17NO (±0.9 kJ/mol):

isomer,enthalpy above the lowest of these (kJ/mol)
C1CC[C@@H]2CCCO[C@@H]2NC1,9.1
C1CC[C@@H]2CCCO[C@H]2NC1,0.0